# Enthalpies of homolysis, computed (gas phase, 298.15 K, from a machine-learned potential, ±0.02 eV)

## Nc1ccc(NC(=O)COC(=O)C2SCNC2NCCCO)cn1

bond,radicals formed,enthalpy of homolysis (eV)
C-H,Nc1c[c]c(NC(=O)COC(=O)C2SCNC2NCCCO)cn1 + [H] (hydrogen atom),4.877
C-N,Nc1cc[c]cn1 + [NH]C(=O)COC(=O)C1SCNC1NCCCO,4.871
C-H,Nc1[c]cc(NC(=O)COC(=O)C2SCNC2NCCCO)cn1 + [H] (hydrogen atom),4.866
C-H,Nc1ccc(NC(=O)COC(=O)C2SCNC2NCCCO)[c]n1 + [H] (hydrogen atom),4.653
O-H,Nc1ccc(NC(=O)COC(=O)C2SCNC2NCCC[O])cn1 + [H] (hydrogen atom),4.547
C-N,[NH2] (amino radical) + O=C(COC(=O)C1SCNC1NCCCO)Nc1cc[c]nc1,4.543
C-O,Nc1ccc(NC(=O)C[O])cn1 + O=[C]C1SCNC1NCCCO,4.316
C-H,Nc1ccc(NC(=O)COC(=O)C2SCNC2NC[CH]CO)cn1 + [H] (hydrogen atom),4.306
C-H,Nc1ccc(NC(=O)[CH]OC(=O)C2SCNC2NCCCO)cn1 + [H] (hydrogen atom),4.191
C-H,Nc1ccc(NC(=O)COC(=O)C2SCNC2NCC[CH]O)cn1 + [H] (hydrogen atom),4.159
N-H,Nc1ccc(NC(=O)COC(=O)C2SC[N]C2NCCCO)cn1 + [H] (hydrogen atom),4.142
N-H,Nc1ccc(NC(=O)COC(=O)C2SCNC2[N]CCCO)cn1 + [H] (hydrogen atom),4.123
C-O,[CH2]CCNC1NCSC1C(=O)OCC(=O)Nc1ccc(N)nc1 + [OH] (hydroxyl radical),4.098
C-H,Nc1ccc(NC(=O)COC(=O)C2SCNC2N[CH]CCO)cn1 + [H] (hydrogen atom),4.059
N-H,Nc1ccc([N]C(=O)COC(=O)C2SCNC2NCCCO)cn1 + [H] (hydrogen atom),4.034
C-H,Nc1ccc(NC(=O)COC(=O)C2S[CH]NC2NCCCO)cn1 + [H] (hydrogen atom),4.017
N-H,[NH]c1ccc(NC(=O)COC(=O)C2SCNC2NCCCO)cn1 + [H] (hydrogen atom),4.006
C-H,Nc1ccc(NC(=O)COC(=O)C2SCN[C]2NCCCO)cn1 + [H] (hydrogen atom),3.961
C-C,[CH2]CNC1NCSC1C(=O)OCC(=O)Nc1ccc(N)nc1 + [CH2]O,3.787
C-C,Nc1ccc(NC(=O)CO[C]=O)cn1 + OCCCNC1[CH]SCN1,3.742
C-N,[NH]C1NCSC1C(=O)OCC(=O)Nc1ccc(N)nc1 + [CH2]CCO,3.733
C-C,Nc1ccc(N[C]=O)cn1 + [CH2]OC(=O)C1SCNC1NCCCO,3.716
C-H,Nc1ccc(NC(=O)COC(=O)[C]2SCNC2NCCCO)cn1 + [H] (hydrogen atom),3.676
C-N,[NH]c1ccc(N)nc1 + O=[C]COC(=O)C1SCNC1NCCCO,3.660
C-C,[CH2]NC1NCSC1C(=O)OCC(=O)Nc1ccc(N)nc1 + [CH2]CO,3.639
C-O,[CH2]C(=O)Nc1ccc(N)nc1 + [O]C(=O)C1SCNC1NCCCO,3.551
C-N,Nc1ccc(NC(=O)COC(=O)C2[CH]NCS2)cn1 + [NH]CCCO,3.547

## C1=C(c2ccco2)C1C1CCC1

bond,radicals formed,enthalpy of homolysis (eV)
C-C,[C]1=CC1C1CCC1 + [c]1ccco1,5.426
C-H,[c]1ccoc1C1=CC1C1CCC1 + [H] (hydrogen atom),5.214
C-H,[c]1coc(C2=CC2C2CCC2)c1 + [H] (hydrogen atom),5.204
C-H,[c]1ccc(C2=CC2C2CCC2)o1 + [H] (hydrogen atom),5.181
C-H,[C]1=C(c2ccco2)C1C1CCC1 + [H] (hydrogen atom),4.744
C-H,[CH]1CC(C2C=C2c2ccco2)C1 + [H] (hydrogen atom),4.343
C-H,[CH]1CCC1C1C=C1c1ccco1 + [H] (hydrogen atom),4.338
C-H,C1=C(c2ccco2)[C]1C1CCC1 + [H] (hydrogen atom),4.204
C-H,C1=C(c2ccco2)C1[C]1CCC1 + [H] (hydrogen atom),4.142
C-C,[CH]1C=C1c1ccco1 + [CH]1CCC1,3.910

## C=CCNc1cccc(S)c1

bond,radicals formed,enthalpy of homolysis (eV)
C-H,C=CCNc1cc[c]c(S)c1 + [H] (hydrogen atom),4.970
C-H,C=CCNc1[c]ccc(S)c1 + [H] (hydrogen atom),4.915
C-H,C=CCNc1[c]c(S)ccc1 + [H] (hydrogen atom),4.892
C-H,C=CCNc1c[c]cc(S)c1 + [H] (hydrogen atom),4.873
C-H,[CH]=CCNc1cccc(S)c1 + [H] (hydrogen atom),4.842
C-H,C=[C]CNc1cccc(S)c1 + [H] (hydrogen atom),4.751
C-N,C=CC[NH] + Sc1c[c]ccc1,4.392
C-C,[CH]=C (vinyl radical) + [CH2]Nc1cccc(S)c1,3.973
N-H,C=CC[N]c1cccc(S)c1 + [H] (hydrogen atom),3.886
C-S,C=CCNc1c[c]ccc1 + [SH] (sulfanyl radical),3.808
S-H,C=CCNc1cccc([S])c1 + [H] (hydrogen atom),3.477
C-H,C=C[CH]Nc1cccc(S)c1 + [H] (hydrogen atom),3.356
C-N,[CH2]C=C (allyl radical) + [NH]c1cccc(S)c1,2.556

## O=C(O)c1cccc(NC[N+](=O)[O-])c1

bond,radicals formed,enthalpy of homolysis (eV)
C-H,O=C(O)c1[c]ccc(NC[N+](=O)[O-])c1 + [H] (hydrogen atom),4.987
C-H,O=C(O)c1[c]c(NC[N+](=O)[O-])ccc1 + [H] (hydrogen atom),4.931
C-H,O=C(O)c1c[c]cc(NC[N+](=O)[O-])c1 + [H] (hydrogen atom),4.911
C-H,O=C(O)c1cc[c]c(NC[N+](=O)[O-])c1 + [H] (hydrogen atom),4.884
C-O,O=[C]c1cccc(NC[N+](=O)[O-])c1 + [OH] (hydroxyl radical),4.764
O-H,[O]C(=O)c1cccc(NC[N+](=O)[O-])c1 + [H] (hydrogen atom),4.762
C-C,O=[C]O + O=[N+]([O-])CNc1c[c]ccc1,4.632
C-N,O=C(O)c1c[c]ccc1 + [NH]C[N+](=O)[O-],4.418
N-H,O=C(O)c1cccc([N]C[N+](=O)[O-])c1 + [H] (hydrogen atom),4.064
C-H,O=C(O)c1cccc(N[CH][N+](=O)[O-])c1 + [H] (hydrogen atom),3.617
C-N,[NH]c1cccc(C(=O)O)c1 + [CH2][N+](=O)[O-],3.322
C-N,[CH2]Nc1cccc(C(=O)O)c1 + O=[N+][O-],2.356

## Fc1ccc(CCCC2CC2)cc1

bond,radicals formed,enthalpy of homolysis (eV)
C-F,[F] (fluorine atom) + [c]1ccc(CCCC2CC2)cc1,5.489
C-H,Fc1[c]cc(CCCC2CC2)cc1 + [H] (hydrogen atom),4.983
C-H,Fc1c[c]c(CCCC2CC2)cc1 + [H] (hydrogen atom),4.887
C-H,Fc1ccc(CCCC2[CH]C2)cc1 + [H] (hydrogen atom),4.715
C-H,Fc1ccc(CCC[C]2CC2)cc1 + [H] (hydrogen atom),4.585
C-C,Fc1cc[c]cc1 + [CH2]CCC1CC1,4.498
C-H,Fc1ccc(C[CH]CC2CC2)cc1 + [H] (hydrogen atom),4.317
C-C,[CH2]CCc1ccc(F)cc1 + [CH]1CC1,4.274
C-H,Fc1ccc(CC[CH]C2CC2)cc1 + [H] (hydrogen atom),4.182
C-H,Fc1ccc([CH]CCC2CC2)cc1 + [H] (hydrogen atom),3.826
C-C,[CH2]Cc1ccc(F)cc1 + [CH2]C1CC1,3.774
C-C,[CH2]c1ccc(F)cc1 + [CH2]CC1CC1,3.365

## C#Cc1cccc(C(=O)OCS)c1

bond,radicals formed,enthalpy of homolysis (eV)
C-C,[C]#C + O=C(OCS)c1c[c]ccc1,6.055
C-H,[C]#Cc1cccc(C(=O)OCS)c1 + [H] (hydrogen atom),5.703
C-H,C#Cc1[c]c(C(=O)OCS)ccc1 + [H] (hydrogen atom),4.991
C-H,C#Cc1cc[c]c(C(=O)OCS)c1 + [H] (hydrogen atom),4.952
C-H,C#Cc1[c]ccc(C(=O)OCS)c1 + [H] (hydrogen atom),4.950
C-H,C#Cc1c[c]cc(C(=O)OCS)c1 + [H] (hydrogen atom),4.913
C-C,C#Cc1c[c]ccc1 + O=[C]OCS,4.696
C-O,C#Cc1cccc([C]=O)c1 + [O]CS,4.337
C-H,C#Cc1cccc(C(=O)O[CH]S)c1 + [H] (hydrogen atom),4.191
S-H,C#Cc1cccc(C(=O)OC[S])c1 + [H] (hydrogen atom),3.810
C-O,C#Cc1cccc(C([O])=O)c1 + [CH2]S,3.623
C-S,C#Cc1cccc(C(=O)O[CH2])c1 + [SH] (sulfanyl radical),3.224

## C=Cc1cc2cccc(OC(C)=O)c2[nH]1

bond,radicals formed,enthalpy of homolysis (eV)
C-C,[CH]=C (vinyl radical) + CC(=O)Oc1cccc2c[c][nH]c12,5.351
C-H,C=Cc1[c]c2cccc(OC(C)=O)c2[nH]1 + [H] (hydrogen atom),5.211
C-H,C=Cc1cc2cc[c]c(OC(C)=O)c2[nH]1 + [H] (hydrogen atom),4.915
C-H,C=Cc1cc2c[c]cc(OC(C)=O)c2[nH]1 + [H] (hydrogen atom),4.913
C-H,C=Cc1cc2[c]ccc(OC(C)=O)c2[nH]1 + [H] (hydrogen atom),4.871
C-H,[CH]=Cc1cc2cccc(OC(C)=O)c2[nH]1 + [H] (hydrogen atom),4.815
C-H,C=[C]c1cc2cccc(OC(C)=O)c2[nH]1 + [H] (hydrogen atom),4.431
C-O,C=Cc1cc2ccc[c]c2[nH]1 + CC([O])=O,4.333
C-H,[CH2]C(=O)Oc1cccc2cc(C=C)[nH]c12 + [H] (hydrogen atom),4.203
C-C,C=Cc1cc2cccc(O[C]=O)c2[nH]1 + [CH3] (methyl radical),4.013
N-H,C=CC1=Cc2cccc(OC(C)=O)c2[N]1 + [H] (hydrogen atom),3.959
C-O,C=Cc1cc2cccc([O])c2[nH]1 + C[C]=O (acetyl radical),2.949

## CN(C)c1ccccc1Cc1ccccc1

bond,radicals formed,enthalpy of homolysis (eV)
C-H,CN(C)c1ccccc1Cc1cc[c]cc1 + [H] (hydrogen atom),4.892
C-H,CN(C)c1cc[c]cc1Cc1ccccc1 + [H] (hydrogen atom),4.889
C-H,CN(C)c1ccccc1Cc1[c]cccc1 + [H] (hydrogen atom),4.888
C-H,CN(C)c1ccccc1Cc1c[c]ccc1 + [H] (hydrogen atom),4.874
C-H,CN(C)c1c[c]ccc1Cc1ccccc1 + [H] (hydrogen atom),4.870
C-H,CN(C)c1ccc[c]c1Cc1ccccc1 + [H] (hydrogen atom),4.860
C-H,CN(C)c1[c]cccc1Cc1ccccc1 + [H] (hydrogen atom),4.843
C-N,C[N]C + [c]1ccccc1Cc1ccccc1,4.036
C-H,[CH2]N(C)c1ccccc1Cc1ccccc1 + [H] (hydrogen atom),3.969
C-C,[CH2]c1ccccc1N(C)C + [c]1ccccc1 (phenyl radical),3.900
C-C,CN(C)c1[c]cccc1 + [CH2]c1ccccc1 (benzyl radical),3.811
C-H,CN(C)c1ccccc1[CH]c1ccccc1 + [H] (hydrogen atom),3.550
C-N,[CH3] (methyl radical) + C[N]c1ccccc1Cc1ccccc1,2.919